Electron affinities of radicals (calculated, gas phase, 298.15 K, machine-learned potential, ±0.02 eV)

radical: anion | electron affinity (eV)
- CN=C(Cc1ccc([NH])cc1)C(C)C: CN=C(Cc1ccc([NH-])cc1)C(C)C | 1.771
- [O]P(=O)(O)CCCCC1CC1: O=P([O-])(O)CCCCC1CC1 | 4.275